One bond to hydrogen stretched or pressed, calculated positions (nm) and forces (kJ/mol/nm, ±9). Atoms in the order of the SMILES, hydrogens last

molecule	bond	relaxed length (nm)	length (nm)	force on H, away from its neighbour (kJ/mol/nm)	energy above the relaxed shape (kJ/mol)
C=CCCc1cccc(-c2ccncc2)c1	C16–H31	0.1083	0.1191	-2672	16.0
OCC1=C[C@H]2CC[C@@H]1C2	C7–H18	0.1090	0.1417	-4215	93.7

C=CCCc1cccc(-c2ccncc2)c1

atom x y z Fx Fy Fz
C1 0.1006 0.3032 0.0877 23 6 -17
C2 -0.0114 0.2797 0.1558 -4 -12 52
C3 -0.1495 0.2961 0.1009 -17 17 0
C4 -0.2270 0.1633 0.0938 -4 5 13
C5 -0.1698 0.0693 -0.0085 18 10 140
C6 -0.2163 0.0707 -0.1400 11 -19 -7
C7 -0.1605 -0.0133 -0.2357 -13 2 -44
C8 -0.0570 -0.0993 -0.2015 -12 31 35
C9 -0.0084 -0.1018 -0.0706 64 -26 100
C10 0.1031 -0.1909 -0.0329 24 -7 13
C11 0.2009 -0.1500 0.0578 -1 6 -4
C12 0.3039 -0.2370 0.0908 -14 7 -11
N13 0.3165 -0.3602 0.0407 22 4 13
C14 0.2229 -0.3988 -0.0463 -20 -1 -11
C15 0.1161 -0.3193 -0.0858 -32 -6 -18
C16 -0.0661 -0.0175 0.0245 787 -65 2294
H17 0.1979 0.2893 0.1325 -7 3 -2
H18 0.0974 0.3373 -0.0150 2 -5 1
H19 -0.0043 0.2447 0.2585 -6 13 -29
H20 -0.1444 0.3404 0.0012 -4 -2 8
H21 -0.2056 0.3650 0.1646 10 -14 -14
H22 -0.3312 0.1845 0.0695 -4 3 -5
H23 -0.2260 0.1160 0.1923 6 0 -20
H24 -0.2971 0.1374 -0.1673 8 0 8
H25 -0.1974 -0.0113 -0.3373 7 -1 19
H26 -0.0122 -0.1628 -0.2766 7 -10 -5
H27 0.1982 -0.0506 0.1005 5 -15 -5
H28 0.3806 -0.2061 0.1606 13 0 7
H29 0.2335 -0.4989 -0.0860 -1 -6 -6
H30 0.0426 -0.3582 -0.1550 20 8 14
H31 -0.0269 -0.0210 0.1369 -888 75 -2519

OCC1=C[C@H]2CC[C@@H]1C2

atom x y z Fx Fy Fz
O1 0.2466 0.1815 -0.1028 -41 9 -27
C2 0.1149 0.1999 -0.0515 28 7 10
C3 0.0582 0.0745 0.0049 -76 29 -54
C4 0.0083 0.0533 0.1276 -27 9 28
C5 -0.0530 -0.0849 0.1288 13 13 -26
C6 -0.1802 -0.0758 0.0400 -70 -199 -111
C7 -0.1217 -0.0516 -0.1017 -737 -2584 -2042
C8 0.0316 -0.0507 -0.0764 -49 -267 -156
C9 0.0424 -0.1580 0.0329 25 -17 -7
H10 0.2998 0.1448 -0.0321 27 -14 27
H11 0.0557 0.2334 -0.1367 -5 10 -9
H12 0.1132 0.2790 0.0240 -4 -10 0
H13 -0.0003 0.1263 0.2069 13 -9 -1
H14 -0.0692 -0.1296 0.2265 -15 -3 5
H15 -0.2464 0.0043 0.0725 6 10 -41
H16 -0.2360 -0.1692 0.0439 5 20 22
H17 -0.1558 0.0417 -0.1462 -95 -220 -211
H18 -0.1563 -0.1570 -0.1898 1011 3177 2580
H19 0.0929 -0.0628 -0.1653 -10 7 18
H20 0.1432 -0.1678 0.0729 -7 10 2
H21 0.0046 -0.2554 0.0012 7 22 -6